# Bonds broken and formed, calculated (gas phase, 298.15 K, bond dissociation enthalpies in kcal/mol, machine-learned potential, ±0.5 kcal/mol)

CN(CBr)[N+](=O)[O-] + N (ammonia) -> N[N+](=O)[O-] + CNCBr
Broken: N-N in CN(CBr)[N+](=O)[O-] 47.4, N-H in N (ammonia) 107.2
Formed: N-N in N[N+](=O)[O-] 51.5, N-H in CNCBr 99.8
ΔH = 154.6 - 151.3 = 3.3 kcal/mol

CN(CC1CO1)[N+](=O)[O-] + F (hydrogen fluoride) -> FC1CO1 (fluorooxirane) + CN(C)[N+](=O)[O-]
Broken: C-C in CN(CC1CO1)[N+](=O)[O-] 88.3, F-H in F (hydrogen fluoride) 136.3
Formed: C-F in FC1CO1 (fluorooxirane) 122.3, C-H in CN(C)[N+](=O)[O-] 93.1
ΔH = 224.6 - 215.4 = 9.2 kcal/mol